## Reaction energies, calculated (gas phase, 298.15 K, ±3 kJ/mol)

reaction	type	reaction enthalpy (kJ/mol)	Gibbs energy of reaction (kJ/mol)
CC(O)[Si](C)(C)C + chloromethane (CCl) -> C[Si](C)(C)C(O)CCl + methane (C)	reverse of the exchange of groups with methane	-28	-22
NCc1oc(O)cc1[N+](=O)[O-] + water (O) -> NCc1ccc(O)o1 + nitric acid (O[N+](=O)[O-])	reverse of the nitration of the aromatic ring with nitric acid	119	112
NCCCC(N)=O + hydrogen bromide (Br) -> NC(=O)CCCBr + ammonia (N)	reverse of the exchange of bromine for amino	-22	-28
ClCCC1CCN(Cc2ccccc2)CC1 + hydrogen chloride (Cl) -> CCC1CCN(Cc2ccccc2)CC1 + chlorine (ClCl)	reverse of the chlorination of a saturated carbon	122	118
NCCOC(Cl)c1cccs1 + hydrogen chloride (Cl) -> NCCOCc1cccs1 + chlorine (ClCl)	reverse of the chlorination of a saturated carbon	136	133
N#CC(O)(CBr)CC(O)S -> O=C(CBr)CC(O)S + hydrogen cyanide (C#N)	reverse of the addition of hydrogen cyanide to the carbonyl group	56	6